## Geometry, calculated (isolated molecules, Å, at the energy minimum)

32
C14H14O3S
C -1.5900 -2.2622 -1.3765
C 0.5021 -1.1560 0.0892
C -0.1142 1.1468 -0.6488
O 1.0410 -4.9165 0.7283
H -2.0277 -0.2514 -1.9612
H -1.8219 4.0825 -0.6794
C 1.3888 3.0445 -0.6490
C -1.1893 2.0388 -0.6664
C 0.2872 -2.5304 0.0753
C 1.1793 1.6713 -0.6380
H -2.3954 -2.6836 -1.9606
H -0.3750 -3.4950 3.9957
H 2.0291 1.0016 -0.6431
H 1.5301 5.6804 -0.3405
H -0.2022 5.9522 -0.1364
C -0.3137 -3.7555 2.9456
O 0.9484 -3.2295 2.4984
C 0.3183 3.9364 -0.6729
H -2.2018 1.6584 -0.6469
S 1.3649 -3.5579 1.0100
C -0.7516 -3.1010 -0.6488
H 2.4011 3.4276 -0.6461
H -0.3348 -4.8330 2.8133
C -0.9736 3.4100 -0.6768
H 1.3168 -0.7505 0.6733
H 0.4797 5.7853 -1.7489
O 2.6909 -3.0690 0.8969
C 0.5451 5.4205 -0.7231
H -1.1295 -3.2879 2.3960
C -1.3847 -0.8893 -1.3703
H -0.8800 -4.1731 -0.6488
C -0.3373 -0.3143 -0.6395

Structure: COS(=O)(=O)c1cccc(-c2ccc(C)cc2)c1

20
C6H9NO4
C 0.7803 1.6781 -0.5255
C -0.7385 3.4319 -0.2451
H -0.9794 -0.2562 0.4223
H -1.7875 3.5951 -0.0218
H 0.6015 1.4219 -2.4278
C 0.3215 -2.0277 0.4085
C 0.0183 -0.6000 0.1999
H 0.4515 -4.4574 0.8913
C 0.9725 0.2192 -0.2489
O 1.4071 -2.5393 0.2169
O 1.1389 1.9784 -1.8559
C -0.8456 -2.8958 0.9048
H -0.1253 3.9110 0.5221
H 1.9608 -0.1719 -0.4599
N -0.4925 -4.1800 1.0896
H -1.1754 -4.8395 1.4104
O -0.5341 2.0282 -0.2387
H 1.4741 2.2714 0.0800
O -1.9511 -2.4273 1.0948
H -0.4972 3.8598 -1.2170

Structure: CO[C@H](O)/C=C/C(=O)C(N)=O

30
C14H14BCl
C 2.0100 0.4617 1.8844
C -2.4068 0.6944 -2.2420
C 3.9226 -1.3588 1.0019
C -1.0062 1.1279 -0.3121
H -0.1394 -2.3676 1.1103
B 0.1045 -1.2485 1.4542
H 3.6672 1.8012 2.2204
H -2.1313 1.6448 -4.1494
H -3.7274 -0.9831 -2.0282
H -3.0010 -1.5358 0.2549
C 3.3484 0.8261 1.8825
H -0.8373 0.6030 2.3287
C -2.8758 1.0491 -3.6246
C 1.5879 -0.8050 1.4506
H -3.0752 0.1553 -4.2136
C -2.9640 -0.3818 -1.5506
C -2.5553 -0.6949 -0.2611
C 2.5768 -1.6998 1.0136
C -1.5792 0.0651 0.3864
H -0.9632 2.2744 -2.1206
H -3.7983 1.6299 -3.5847
C -1.4193 1.4403 -1.6027
H -0.2301 1.7185 0.1582
C 4.2926 -0.0935 1.4389
C -1.1009 -0.2990 1.7778
H 1.2797 1.1779 2.2367
H -1.8998 -0.8121 2.3121
Cl 5.9645 0.3477 1.4369
H 4.6775 -2.0535 0.6646
H 2.2788 -2.6839 0.6767

Structure: Cc1ccc(CBc2ccc(Cl)cc2)cc1

31
C14H16O
H 1.7756 1.3744 -0.2950
H 0.9988 3.1401 -1.8608
H 1.3544 2.0501 -3.2766
C 3.0459 2.2710 -1.8605
C 0.2425 -2.5423 1.9634
H 1.8557 -2.1777 -1.7480
H -4.3643 -0.5778 1.4934
H -3.2712 -1.2849 0.3158
H 1.6858 -3.2062 0.5241
O -2.9267 1.7519 0.0208
C 1.6092 2.3507 -2.2715
C 1.6376 -1.2301 -1.2695
C -2.8870 0.7723 0.7324
H 3.7617 1.9250 -2.5917
H -2.3385 0.3948 2.7695
C 2.0642 1.2578 -1.3288
C -1.8437 0.6386 1.8280
C -0.0961 -0.3381 0.3162
C -3.8360 -0.3844 0.5593
C 0.8369 -1.3156 -0.0392
H 2.6925 -0.2445 -2.7617
H -1.3521 1.6048 1.9300
C 0.9812 -2.4309 0.7949
H 0.3726 -3.4034 2.6036
C -0.6656 -1.5475 2.3149
H -0.2658 0.5031 -0.3441
C 2.1405 -0.1219 -1.8349
C -0.8431 -0.4406 1.4897
H -4.5449 -0.1651 -0.2322
H -1.2392 -1.6347 3.2285
H 3.4192 3.0111 -1.1699

Structure: CC(=O)Cc1cccc(/C=C\C2CC2)c1

35
C10H17ClN2O4S
C 0.5958 0.6389 -1.0756
C 1.1004 -1.9727 1.7330
H 0.1494 -1.4676 -0.8125
H -3.4216 0.3891 0.8152
O -2.5179 0.8109 -1.5373
C 1.7952 0.4385 1.5420
O -1.7398 -1.7717 0.3385
C 1.6312 1.7903 0.8451
O 1.2349 -0.0819 -3.5756
H 0.3867 -2.7225 1.3977
O -0.1215 1.9542 -3.1778
H 1.0072 -1.8579 2.8127
H 2.1068 -2.3113 1.5021
N -0.5397 -0.1906 1.4380
H -3.6338 -0.9594 1.9359
H -0.9475 -1.2241 -3.3866
H 2.8000 0.0558 1.3641
C 0.8094 -0.6333 1.0659
H 2.6262 1.3552 -1.0340
C -2.9560 -0.1691 1.6264
H -0.3742 0.9653 -0.6899
H 2.4289 2.4585 1.1695
N -1.0880 -0.3591 -2.8880
C -1.7017 -0.8021 1.0829
Cl 2.4766 -1.3616 -0.9816
S 0.2606 0.6326 -2.8222
H -2.7698 0.5026 2.4618
H 0.6915 2.2610 1.1462
C 1.6449 1.6706 -0.6799
C -2.2866 -0.1368 -2.2472
H 1.4088 2.6288 -1.1385
H -3.0135 -0.9325 -2.4487
C 0.8756 -0.7348 -0.4790
H -0.6064 0.5844 2.0739
H 1.6878 0.5523 2.6238

Structure: CC(=O)N[C@]1(C)CCC[C@@H](S(=O)(=O)NC=O)[C@H]1Cl

35
C10H17ClN2O4S
O 4.3774 -0.2950 -0.3682
N -2.0506 0.8451 -1.1066
C -1.4839 -1.3307 -0.1920
C -2.0101 0.6718 -2.4580
H -2.5454 -1.4522 0.0210
C -1.4434 0.7664 1.2103
H -2.4842 1.6886 -0.7752
H 1.1061 1.6524 1.8982
Cl 0.5879 2.1396 -0.9268
H 5.3699 -1.2311 1.1342
H -0.7251 0.7405 3.2320
H -1.3553 1.8548 1.1392
C 4.4359 -1.0011 0.6043
C -0.4871 0.2599 2.2829
N 3.3422 -1.5899 1.2056
H -3.5789 0.9985 -3.8480
O 1.8745 -2.1507 -0.7773
H -2.2655 2.1646 -3.9377
H -1.2730 -1.7462 -1.1735
H 0.5420 -0.1299 -1.4826
C -2.8949 1.5997 -3.2537
C -1.1625 0.1652 -0.1688
H -0.6108 -0.8119 2.4299
H -0.9238 -1.8840 0.5556
C 1.3434 0.0548 0.5327
C 0.3167 0.3943 -0.5592
H 1.6447 0.1687 2.6647
C 0.9601 0.5709 1.9175
H 3.4709 -2.1623 2.0255
O -1.3202 -0.1754 -2.9969
H -2.4758 0.5354 1.4788
H -3.4659 2.2885 -2.6352
H 2.2857 0.4963 0.2020
O 1.0999 -2.4161 1.5654
S 1.7992 -1.6793 0.5596

Structure: CC(=O)N[C@]1(C)CCC[C@@H](S(=O)(=O)NC=O)[C@@H]1Cl